Conformers (computed, isolated molecules, atoms numbered as in the SMILES, hydrogens last, from a machine-learned potential, ±0.004 eV)

N#CC[C@@H](O)CCc1ccccc1

conformer  shape                                                                                    relative energy (eV)
1          C2-C3-C4-O5 172°; C3-C4-O5-H17 178°; C3-C4-C6-C7 164°; C4-C6-C7-C8 60°; C6-C7-C8-C9 74°  0.000
2          C2-C3-C4-O5 59°; C3-C4-O5-H17 -64°; C3-C4-C6-C7 176°; C4-C6-C7-C8 179°; C6-C7-C8-C9 93°  0.007
3          C2-C3-C4-O5 -65°; C3-C4-O5-H17 68°; C3-C4-C6-C7 74°; C4-C6-C7-C8 -67°; C6-C7-C8-C9 122°  0.023
4          C2-C3-C4-O5 -62°; C3-C4-O5-H17 66°; C3-C4-C6-C7 175°; C4-C6-C7-C8 178°; C6-C7-C8-C9 98°  0.033
5          C2-C3-C4-O5 -69°; C3-C4-O5-H17 74°; C3-C4-C6-C7 58°; C4-C6-C7-C8 176°; C6-C7-C8-C9 85°   0.037

N#CC[C@@H](O)Cc1ccco1

conformer  shape                                                                     relative energy (eV)
1          C2-C3-C4-O5 178°; C3-C4-O5-H15 82°; C3-C4-C6-C7 -54°; C4-C6-C7-C8 112°    0.000
2          C2-C3-C4-O5 175°; C3-C4-O5-H15 169°; C3-C4-C6-C7 175°; C4-C6-C7-C8 -118°  0.016
3          C2-C3-C4-O5 -65°; C3-C4-O5-H15 67°; C3-C4-C6-C7 56°; C4-C6-C7-C8 -114°    0.024
4          C2-C3-C4-O5 -62°; C3-C4-O5-H15 64°; C3-C4-C6-C7 62°; C4-C6-C7-C8 97°      0.055

N#CC[C@@H](O)c1ccncc1

conformer  shape                                                 relative energy (eV)
1          C2-C3-C4-O5 60°; C3-C4-O5-H15 -63°; C3-C4-C6-C7 76°   0.000
2          C2-C3-C4-O5 175°; C3-C4-O5-H15 178°; C3-C4-C6-C7 95°  0.011
3          C2-C3-C4-O5 175°; C3-C4-O5-H15 -70°; C3-C4-C6-C7 85°  0.071

N#CCC[C@@H](O)Br

conformer  shape                                                    relative energy (eV)
1          C2-C3-C4-C5 60°; C3-C4-C5-O6 60°; C4-C5-O6-H13 -174°     0.000
2          C2-C3-C4-C5 178°; C3-C4-C5-O6 -56°; C4-C5-O6-H13 -177°   0.012
3          C2-C3-C4-C5 178°; C3-C4-C5-O6 61°; C4-C5-O6-H13 -179°    0.045
4          C2-C3-C4-C5 -175°; C3-C4-C5-O6 177°; C4-C5-O6-H13 -178°  0.049
5          C2-C3-C4-C5 81°; C3-C4-C5-O6 -53°; C4-C5-O6-H13 -177°    0.089

N#CCC[C@@H](O)F

conformer  shape                                                     relative energy (eV)
1          C2-C3-C4-C5 61°; C3-C4-C5-O6 62°; C4-C5-O6-H13 -170°      0.000
2          C2-C3-C4-C5 -63°; C3-C4-C5-O6 -177°; C4-C5-O6-H13 -172°   0.006
3          C2-C3-C4-C5 -178°; C3-C4-C5-O6 -57°; C4-C5-O6-H13 -174°   0.008
4          C2-C3-C4-C5 178°; C3-C4-C5-O6 62°; C4-C5-O6-H13 -175°     0.040
5          C2-C3-C4-C5 -179°; C3-C4-C5-O6 -176°; C4-C5-O6-H13 -174°  0.041

N#CCC[C@@H](O)c1ccc(Cl)cc1

conformer  shape                                                                      relative energy (eV)
1          C2-C3-C4-C5 63°; C3-C4-C5-O6 60°; C4-C5-O6-H19 -177°; C4-C5-C7-C8 97°      0.000
2          C2-C3-C4-C5 -57°; C3-C4-C5-O6 -178°; C4-C5-O6-H19 -179°; C4-C5-C7-C8 -75°  0.012
3          C2-C3-C4-C5 -179°; C3-C4-C5-O6 59°; C4-C5-O6-H19 175°; C4-C5-C7-C8 104°    0.043
4          C2-C3-C4-C5 178°; C3-C4-C5-O6 -60°; C4-C5-O6-H19 -175°; C4-C5-C7-C8 83°    0.054
5          C2-C3-C4-C5 -58°; C3-C4-C5-O6 -178°; C4-C5-O6-H19 -62°; C4-C5-C7-C8 99°    0.072